**Calculated bond lengths and angles of C/C(=C\C=O)[N+](=O)[O-] (gas phase, atoms numbered as in the SMILES, hydrogens last)**

bond: length (Å)
C1-C2: 1.487
C2=C3: 1.336
C3-C4: 1.473
C4=O5: 1.210
C2-N6: 1.487
N6=O7: 1.223
N6-O8: 1.219

angle: value (degrees)
C1-C2-C3: 129.9
C1-C2-N6: 113.8
C3-C2-N6: 116.3
C2-C3-C4: 123.8
C3-C4-O5: 121.7
C2-N6-O7: 116.1
C2-N6-O8: 118.8
O7-N6-O8: 125.1